Calculated geometry and vibrations of CC(=O)O[C@@H]1[C@H]2[C@H](Cc3ccccc3)[C@@H]12, C13H14O2 (gas phase, Å, at the energy minimum)

Vibrational wavenumbers, cm⁻¹: 27, 41, 43, 63, 77, 95, 138, 193, 226, 264, 345, 348, 411, 417, 458, 489, 528, 600, 612, 629, 637, 685, 715, 770, 795, 845, 863, 865, 897, 924, 936, 954, 977, 989, 1006, 1019, 1029, 1051, 1061, 1072, 1096, 1102, 1116, 1125, 1135, 1160, 1173, 1199, 1232, 1238, 1266, 1279, 1310, 1336, 1353, 1363, 1405, 1427, 1443, 1481, 1488, 1488, 1496, 1534, 1633, 1655, 1810, 3042, 3067, 3069, 3086, 3131, 3142, 3168, 3169, 3182, 3186, 3195, 3207, 3259, 3267
Zero-point energy: 6.484 eV
Entropy at 298.15 K (vibrations below 60 cm^-1 counted as 60): 500.5 J/(mol K)
Rotational constants (GHz): 1.149, 0.300, 0.271

29
CC(=O)O[C@@H]1[C@H]2[C@H](Cc3ccccc3)[C@@H]12
C 1.746 1.320 4.238
C 0.778 0.302 3.716
O -0.212 -0.082 4.278
O 1.166 -0.143 2.498
C 0.320 -1.116 1.921
C 0.561 -1.306 0.474
C -0.788 -1.827 0.104
C -1.277 -1.706 -1.329
C -0.829 -0.456 -2.036
C 0.372 -0.430 -2.743
C 0.806 0.733 -3.371
C 0.038 1.890 -3.301
C -1.165 1.874 -2.605
C -1.594 0.709 -1.978
C -0.690 -0.610 0.959
H 2.747 0.896 4.266
H 1.769 2.177 3.568
H 1.440 1.631 5.230
H 0.103 -1.940 2.593
H 1.351 -0.907 -0.134
H -1.116 -2.747 0.586
H -2.367 -1.749 -1.322
H -0.930 -2.580 -1.883
H 0.971 -1.331 -2.804
H 1.738 0.733 -3.918
H 0.371 2.794 -3.790
H -1.772 2.768 -2.552
H -2.535 0.700 -1.443
H -0.999 0.404 0.779